Bond dissociation enthalpies, computed (isolated molecules, 298.15 K, some bonds left out, ±2 kJ/mol)

N#CC1CCCCC1Cl:

bond: radicals formed; bond dissociation enthalpy (kJ/mol)
C-Cl: N#CC1[CH]CCCC1 + chlorine atom ([Cl]); 357.2
C-H: N#C[C]1CCCCC1Cl + hydrogen atom ([H]); 380.0
C-H: N#CC1CCCC[C]1Cl + hydrogen atom ([H]); 406.8
C-H: N#CC1CCC[CH]C1Cl + hydrogen atom ([H]); 412.5
C-H: N#CC1CC[CH]CC1Cl + hydrogen atom ([H]); 416.5
C-H: N#CC1C[CH]CCC1Cl + hydrogen atom ([H]); 416.7
C-H: N#CC1[CH]CCCC1Cl + hydrogen atom ([H]); 421.0
C-C: [C]#N + ClC1[CH]CCCC1; 492.2

C=CC(S(C)=O)S(C)=O:

C-S: C=C[CH]S(C)=O + C[S]=O; 158.6
C-S: C=CC([S]=O)S(C)=O + methyl radical ([CH3]); 228.5
C-H: C=C[C](S(C)=O)S(C)=O + hydrogen atom ([H]); 362.1
C-C: vinyl radical ([CH]=C) + CS(=O)[CH]S(C)=O; 413.6
C-H: [CH2]S(=O)C(C=C)S(C)=O + hydrogen atom ([H]); 425.5
C-H: C=[C]C(S(C)=O)S(C)=O + hydrogen atom ([H]); 453.1
C-H: [CH]=CC(S(C)=O)S(C)=O + hydrogen atom ([H]); 466.9

Oc1ccnc(O)c1:

O-H: [O]c1ccnc(O)c1 + hydrogen atom ([H]); 400.1
O-H: [O]c1cc(O)ccn1 + hydrogen atom ([H]); 409.5
C-H: Oc1c[c]nc(O)c1 + hydrogen atom ([H]); 455.0
C-O: hydroxyl radical ([OH]) + Oc1c[c]ccn1; 473.7
C-O: Oc1c[c]ncc1 + hydroxyl radical ([OH]); 482.5
C-H: Oc1[c]cnc(O)c1 + hydrogen atom ([H]); 483.5
C-H: Oc1[c]c(O)ncc1 + hydrogen atom ([H]); 483.8

CC(=O)c1ccc(S(C)(=O)=O)nc1:

C-S: CC(=O)c1ccc([S](=O)=O)nc1 + methyl radical ([CH3]); 306.2
C-S: CC(=O)c1cc[c]nc1 + C[S](=O)=O; 317.0
C-C: methyl radical ([CH3]) + CS(=O)(=O)c1ccc([C]=O)cn1; 361.4
C-H: [CH2]C(=O)c1ccc(S(C)(=O)=O)nc1 + hydrogen atom ([H]); 403.7
C-C: acetyl radical (C[C]=O) + CS(=O)(=O)c1cc[c]cn1; 408.3
C-H: [CH2]S(=O)(=O)c1ccc(C(C)=O)cn1 + hydrogen atom ([H]); 438.3
C-H: CC(=O)c1[c]nc(S(C)(=O)=O)cc1 + hydrogen atom ([H]); 450.0
C-H: CC(=O)c1[c]cc(S(C)(=O)=O)nc1 + hydrogen atom ([H]); 468.5
C-H: CC(=O)c1c[c]c(S(C)(=O)=O)nc1 + hydrogen atom ([H]); 485.0

CCCNC(=O)c1cccc(C(=O)O)c1:

C-C: ethyl radical ([CH2]C) + [CH2]NC(=O)c1cccc(C(=O)O)c1; 345.2
C-C: methyl radical ([CH3]) + [CH2]CNC(=O)c1cccc(C(=O)O)c1; 378.7
C-H: CC[CH]NC(=O)c1cccc(C(=O)O)c1 + hydrogen atom ([H]); 388.1
C-N: [CH2]CC + [NH]C(=O)c1cccc(C(=O)O)c1; 399.8
C-N: CCC[NH] + O=[C]c1cccc(C(=O)O)c1; 407.0
C-H: C[CH]CNC(=O)c1cccc(C(=O)O)c1 + hydrogen atom ([H]); 415.7
C-C: CCCN[C]=O + O=C(O)c1c[c]ccc1; 424.8
C-H: [CH2]CCNC(=O)c1cccc(C(=O)O)c1 + hydrogen atom ([H]); 424.8
N-H: CCC[N]C(=O)c1cccc(C(=O)O)c1 + hydrogen atom ([H]); 446.2
C-C: CCCNC(=O)c1c[c]ccc1 + O=[C]O; 448.4
C-O: CCCNC(=O)c1cccc([C]=O)c1 + hydroxyl radical ([OH]); 459.8
O-H: CCCNC(=O)c1cccc(C([O])=O)c1 + hydrogen atom ([H]); 459.8
C-H: CCCNC(=O)c1[c]ccc(C(=O)O)c1 + hydrogen atom ([H]); 466.9
C-H: CCCNC(=O)c1[c]c(C(=O)O)ccc1 + hydrogen atom ([H]); 468.1
C-H: CCCNC(=O)c1c[c]cc(C(=O)O)c1 + hydrogen atom ([H]); 473.5
C-H: CCCNC(=O)c1cc[c]c(C(=O)O)c1 + hydrogen atom ([H]); 477.3

CC(=O)OC(NC(=O)c1ccccc1)[N+](=O)[O-]:

C-N: CC(=O)O[CH]NC(=O)c1ccccc1 + O=[N+][O-]; 231.8
C-O: CC([O])=O + O=C(N[CH][N+](=O)[O-])c1ccccc1; 317.3
C-H: CC(=O)O[C](NC(=O)c1ccccc1)[N+](=O)[O-] + hydrogen atom ([H]); 387.2
C-N: CC(=O)O[CH][N+](=O)[O-] + [NH]C(=O)c1ccccc1; 402.3
C-N: CC(=O)OC([NH])[N+](=O)[O-] + O=[C]c1ccccc1; 403.3
C-C: methyl radical ([CH3]) + O=[C]OC(NC(=O)c1ccccc1)[N+](=O)[O-]; 409.5
C-H: [CH2]C(=O)OC(NC(=O)c1ccccc1)[N+](=O)[O-] + hydrogen atom ([H]); 413.3
C-C: CC(=O)OC(N[C]=O)[N+](=O)[O-] + phenyl radical ([c]1ccccc1); 435.5
N-H: CC(=O)OC([N]C(=O)c1ccccc1)[N+](=O)[O-] + hydrogen atom ([H]); 460.2
C-H: CC(=O)OC(NC(=O)c1[c]cccc1)[N+](=O)[O-] + hydrogen atom ([H]); 465.5
C-H: CC(=O)OC(NC(=O)c1cc[c]cc1)[N+](=O)[O-] + hydrogen atom ([H]); 473.0
C-H: CC(=O)OC(NC(=O)c1c[c]ccc1)[N+](=O)[O-] + hydrogen atom ([H]); 473.6

COCCOC(=O)OC[N+](=O)[O-]:

C-N: [CH2]OC(=O)OCCOC + O=[N+][O-]; 247.3
C-O: methyl radical ([CH3]) + [O]CCOC(=O)OC[N+](=O)[O-]; 354.3
C-O: methoxy radical (C[O]) + [CH2]COC(=O)OC[N+](=O)[O-]; 359.4
C-C: [CH2]OC + [CH2]OC(=O)OC[N+](=O)[O-]; 365.2
C-O: COCCOC([O])=O + [CH2][N+](=O)[O-]; 367.4
C-O: [CH2]COC + [O]C(=O)OC[N+](=O)[O-]; 389.3
C-H: CO[CH]COC(=O)OC[N+](=O)[O-] + hydrogen atom ([H]); 391.2
C-H: [CH2]OCCOC(=O)OC[N+](=O)[O-] + hydrogen atom ([H]); 404.6
C-H: COC[CH]OC(=O)OC[N+](=O)[O-] + hydrogen atom ([H]); 417.6
C-H: COCCOC(=O)O[CH][N+](=O)[O-] + hydrogen atom ([H]); 419.1
C-O: COCCO[C]=O + [O]C[N+](=O)[O-]; 421.9
C-O: COCC[O] + O=[C]OC[N+](=O)[O-]; 441.6

C#CC(C)CCC(C)=O:

C-C: C#C[CH]C + [CH2]CC(C)=O; 329.3
C-C: C#C[CH]CCC(C)=O + methyl radical ([CH3]); 331.1
C-C: C#CC(C)C[CH2] + acetyl radical (C[C]=O); 354.7
C-C: C#CC(C)CC[C]=O + methyl radical ([CH3]); 355.7
C-C: C#CC([CH2])C + [CH2]C(C)=O; 361.7
C-H: C#C[C](C)CCC(C)=O + hydrogen atom ([H]); 364.1
C-H: C#CC(C)C[CH]C(C)=O + hydrogen atom ([H]); 387.4
C-H: C#CC(C)CCC([CH2])=O + hydrogen atom ([H]); 403.6
C-H: C#CC(C)[CH]CC(C)=O + hydrogen atom ([H]); 422.0
C-H: C#CC([CH2])CCC(C)=O + hydrogen atom ([H]); 433.0
C-C: [C]#C + C[CH]CCC(C)=O; 523.0
C-H: [C]#CC(C)CCC(C)=O + hydrogen atom ([H]); 555.6